Geometry and vibrations (calculated, isolated molecules, Å, at the energy minimum):

**CNc1cc(O)n(C(F)F)c1, C6H8F2N2O**

Vibrational wavenumbers, cm⁻¹: 19, 63, 96, 136, 192, 202, 240, 257, 315, 328, 405, 482, 536, 560, 605, 635, 648, 671, 694, 714, 745, 915, 983, 1074, 1089, 1097, 1144, 1156, 1168, 1213, 1225, 1272, 1370, 1380, 1399, 1462, 1462, 1494, 1510, 1534, 1561, 1610, 1663, 2992, 3083, 3138, 3170, 3252, 3297, 3587, 3868
Zero-point energy: 91.1 kcal/mol
Entropy at 298.15 K (vibrations below 60 cm^-1 counted as 60): 432.0 J/(mol K)
Rotational constants (GHz): 1.654, 0.767, 0.580

19
CNc1cc(O)n(C(F)F)c1 C6H8F2N2O
C -0.636 0.069 0.224
H 0.657 -0.906 3.189
F -1.001 -1.787 2.507
H 3.312 -0.617 1.255
N 0.209 -0.303 1.280
C 1.525 0.056 -0.486
C -1.665 0.774 -2.359
H -2.123 -0.210 -2.207
N -0.237 0.778 -2.111
H -2.147 1.480 -1.685
C 0.159 0.305 -0.862
O 2.466 -0.668 1.703
H 2.398 0.165 -1.105
C -0.202 -0.692 2.563
H -1.852 1.100 -3.378
C 1.497 -0.316 0.824
H -1.695 0.142 0.373
F -0.955 0.278 3.134
H 0.289 0.355 -2.858

**CC[C@H]1CC[C@H](/N=N/[C@@H]2OCSC[C@H]2C(=O)OC)[C@H]2[C@@H](F)[C@@H]2C1, C16H25FN2O3S**

Vibrational wavenumbers, cm⁻¹: 5, 24, 33, 45, 55, 64, 87, 93, 115, 136, 143, 156, 175, 181, 191, 200, 220, 259, 267, 273, 291, 316, 336, 340, 358, 366, 417, 421, 432, 439, 455, 482, 518, 526, 589, 611, 641, 657, 701, 719, 743, 765, 787, 822, 833, 840, 859, 884, 890, 930, 937, 950, 955, 968, 978, 1011, 1026, 1031, 1043, 1057, 1064, 1072, 1072, 1084, 1099, 1117, 1130, 1137, 1152, 1162, 1168, 1186, 1196, 1214, 1221, 1227, 1243, 1246, 1254, 1258, 1276, 1289, 1290, 1307, 1309, 1321, 1326, 1328, 1333, 1351, 1363, 1368, 1374, 1379, 1385, 1398, 1404, 1418, 1423, 1467, 1480, 1484, 1490, 1490, 1491, 1496, 1500, 1508, 1508, 1515, 1520, 1612, 1798, 3000, 3017, 3020, 3028, 3031, 3031, 3036, 3051, 3058, 3059, 3063, 3067, 3067, 3073, 3082, 3109, 3120, 3128, 3136, 3147, 3147, 3150, 3150, 3181, 3181
Zero-point energy: 254.6 kcal/mol
Entropy at 298.15 K (vibrations below 60 cm^-1 counted as 60): 671.9 J/(mol K)
Rotational constants (GHz): 0.425, 0.097, 0.090

48
CC[C@H]1CC[C@H](/N=N/[C@@H]2OCSC[C@H]2C(=O)OC)[C@H]2[C@@H](F)[C@@H]2C1 C16H25FN2O3S
N -0.006 -0.931 0.576
H 1.309 5.366 -0.082
H 0.812 0.741 -1.386
H -0.603 1.308 2.017
H 2.038 2.680 -0.288
C 0.443 1.206 -0.469
O -2.378 -4.330 -2.576
C 0.919 3.554 2.027
C 1.635 -4.425 -0.687
H 0.076 6.138 1.949
H -0.759 3.294 0.710
H -0.487 7.019 0.535
H 2.286 -3.551 -0.702
H -0.923 -3.153 0.888
H 0.762 3.079 -1.401
H -0.648 1.226 -0.546
C 0.952 2.661 -0.410
H -3.123 -6.238 -2.263
O -2.512 -4.582 -0.352
H -0.207 5.048 -0.901
H -4.323 -4.938 -2.173
H 0.518 1.328 4.152
H -1.377 -2.075 -1.300
H 2.198 -5.306 -0.395
C -0.436 6.032 0.993
H 0.183 3.847 2.777
H -3.622 -5.390 -3.754
H 1.860 0.021 0.701
C 0.444 1.034 1.960
C -0.882 -3.052 -1.263
H 2.376 1.948 1.803
C 0.285 3.612 0.614
C 0.801 0.288 0.714
F 2.152 0.267 3.579
H -1.457 5.706 1.196
H -0.437 -3.139 -3.379
S 1.003 -4.718 -2.354
N 0.667 -1.920 0.261
C 0.275 5.043 0.079
C 1.412 2.155 2.253
C -0.180 -3.121 0.096
O 0.614 -4.264 0.270
C 1.128 1.120 3.284
H 0.799 -2.327 -2.407
C -3.435 -5.290 -2.691
H 1.745 4.268 2.094
C 0.093 -3.157 -2.432
C -1.993 -4.084 -1.316

**CC[C@H]1CC[C@@H](/N=N/[C@H]2OCSC[C@@H]2C(=O)OC)[C@H]2[C@H](F)[C@H]2C1, C16H25FN2O3S**

Vibrational wavenumbers, cm⁻¹: 10, 24, 26, 44, 53, 62, 87, 95, 113, 132, 149, 155, 163, 178, 188, 223, 232, 254, 263, 266, 302, 312, 322, 334, 348, 358, 378, 404, 437, 450, 460, 490, 516, 540, 588, 604, 641, 664, 703, 721, 743, 774, 809, 822, 834, 857, 859, 877, 890, 905, 933, 941, 954, 977, 995, 1006, 1016, 1036, 1050, 1060, 1067, 1075, 1081, 1087, 1098, 1099, 1121, 1134, 1157, 1163, 1176, 1186, 1186, 1214, 1219, 1223, 1244, 1247, 1251, 1254, 1270, 1288, 1292, 1306, 1316, 1328, 1328, 1336, 1337, 1350, 1366, 1377, 1378, 1387, 1401, 1406, 1407, 1408, 1420, 1467, 1480, 1484, 1487, 1491, 1496, 1497, 1499, 1508, 1508, 1512, 1517, 1609, 1798, 3004, 3015, 3020, 3024, 3034, 3034, 3038, 3043, 3051, 3055, 3058, 3062, 3067, 3084, 3088, 3110, 3116, 3126, 3145, 3148, 3151, 3158, 3167, 3181, 3182
Zero-point energy: 254.6 kcal/mol
Entropy at 298.15 K (vibrations below 60 cm^-1 counted as 60): 672.7 J/(mol K)
Rotational constants (GHz): 0.436, 0.099, 0.092

48
CC[C@H]1CC[C@@H](/N=N/[C@H]2OCSC[C@@H]2C(=O)OC)[C@H]2[C@H](F)[C@H]2C1 C16H25FN2O3S
H 3.666 1.736 3.432
H 1.575 -0.148 -0.262
H 0.754 3.467 1.608
H -0.156 -0.158 1.621
C 1.520 1.054 2.172
C -0.231 -3.928 -2.243
C 3.336 2.620 2.879
C -5.695 -3.687 -1.372
C 0.079 2.952 -0.981
O -0.866 -2.853 -2.893
C 0.712 0.523 -0.200
H 0.122 -4.599 -3.020
H 2.716 3.199 3.570
O -4.408 -3.376 -0.823
H -6.180 -4.317 -0.636
C 1.693 3.322 1.068
C 0.989 1.774 -1.001
H 1.122 1.334 3.152
N -0.138 -1.209 -1.390
H 1.403 1.574 -1.981
H 5.198 2.846 1.804
H -2.496 -3.792 0.591
H -0.862 -3.137 0.407
H 3.135 1.755 0.939
C 4.555 3.430 2.463
H -2.479 -1.444 -0.322
H 2.250 4.252 1.180
S -1.346 -4.871 -1.179
H 2.102 0.142 2.326
N -0.436 -0.138 -0.848
C -1.313 -1.836 -2.039
C 2.469 2.165 1.706
C -1.756 -3.458 -0.130
H -5.579 -4.214 -2.315
F -0.199 3.551 -2.179
H 4.276 4.340 1.933
H 2.130 3.624 -1.070
H 0.610 -3.571 -1.647
H -0.777 2.964 -0.322
H -1.795 -1.104 -2.681
C 0.335 0.748 1.258
C 1.441 3.110 -0.413
O -3.998 -2.199 -2.686
H -6.264 -2.777 -1.538
C -2.303 -2.308 -0.971
H -0.416 1.537 1.321
H 5.145 3.725 3.330
C -3.639 -2.621 -1.620

**C=C[C@](O)(CBr)OC, C5H9BrO2**

Vibrational wavenumbers, cm⁻¹: 75, 84, 97, 143, 202, 258, 270, 302, 384, 431, 472, 562, 584, 663, 727, 775, 866, 970, 1006, 1021, 1027, 1086, 1128, 1188, 1214, 1220, 1257, 1276, 1320, 1376, 1454, 1467, 1477, 1499, 1523, 1693, 3034, 3107, 3116, 3155, 3158, 3174, 3193, 3257, 3761
Zero-point energy: 85.8 kcal/mol
Entropy at 298.15 K (vibrations below 60 cm^-1 counted as 60): 408.5 J/(mol K)
Rotational constants (GHz): 2.520, 0.789, 0.689

17
C=C[C@](O)(CBr)OC C5H9BrO2
O -0.318 0.133 -1.343
H 0.830 1.968 0.005
H -2.352 0.578 0.116
C 0.780 -0.565 -1.912
H 0.571 -0.636 -2.975
C -1.466 1.111 0.442
O 0.948 1.080 0.363
C 0.685 -1.246 1.759
C -0.203 0.359 0.041
H -1.477 1.274 1.513
Br -1.543 2.870 -0.379
H 0.638 -2.197 2.269
H -0.956 -1.643 0.502
H 0.875 -1.567 -1.491
H 1.458 -0.548 2.046
H 1.712 -0.025 -1.755
C -0.183 -0.945 0.798

**CC(C)(C)c1cccc2c3c(ccc12)CCC3, C17H20**

Vibrational wavenumbers, cm⁻¹: 49, 95, 114, 138, 157, 176, 189, 208, 243, 247, 281, 304, 342, 350, 377, 407, 411, 456, 478, 490, 531, 532, 573, 589, 615, 660, 681, 718, 765, 780, 816, 840, 855, 861, 890, 901, 921, 931, 946, 948, 962, 988, 992, 994, 1027, 1043, 1057, 1060, 1101, 1115, 1156, 1176, 1188, 1204, 1215, 1237, 1240, 1244, 1255, 1267, 1301, 1313, 1336, 1345, 1358, 1390, 1401, 1405, 1431, 1432, 1442, 1487, 1487, 1490, 1498, 1500, 1505, 1510, 1511, 1516, 1534, 1560, 1626, 1638, 1664, 3022, 3026, 3031, 3034, 3038, 3054, 3085, 3087, 3100, 3101, 3109, 3113, 3114, 3151, 3153, 3177, 3181, 3200, 3228, 3259
Zero-point energy: 203.5 kcal/mol
Entropy at 298.15 K (vibrations below 60 cm^-1 counted as 60): 498.2 J/(mol K)
Rotational constants (GHz): 1.011, 0.313, 0.255

37
CC(C)(C)c1cccc2c3c(ccc12)CCC3 C17H20
H 4.196 0.388 0.853
H 2.737 -0.523 3.317
C 0.689 0.248 -1.202
C -3.681 1.625 -2.314
C 0.108 -0.047 0.066
C 2.912 -1.240 2.515
C -2.048 0.581 -0.929
H 1.750 0.142 -1.344
H 3.989 -1.383 2.427
H 2.831 1.058 -0.038
H -3.629 2.685 -2.065
H 2.429 -1.598 -0.867
C 2.740 -1.826 0.147
C 3.122 0.578 0.891
H -4.625 1.448 -2.825
H -2.115 2.075 -3.798
H -1.716 -0.812 3.425
C -1.957 -0.156 1.413
C -1.445 0.842 -2.133
C -2.456 1.253 -3.169
H 0.691 -1.111 3.245
H -2.677 0.410 -3.830
H -4.056 -0.158 -1.097
H 2.932 1.285 1.699
C 2.376 -0.737 1.169
C -0.057 0.674 -2.273
H 3.820 -1.978 0.144
H -3.027 -0.025 1.486
C -1.230 -0.592 2.484
C 0.164 -0.763 2.371
C -3.537 0.802 -1.020
H 2.267 -2.767 0.430
H 0.430 0.881 -3.217
H -3.949 1.321 -0.154
C -1.306 0.127 0.189
H 2.471 -2.196 2.796
C 0.859 -0.510 1.207

**CC(=O)C[C@H](N)CC(C)C, C8H17NO**

Vibrational wavenumbers, cm⁻¹: 29, 63, 67, 98, 119, 139, 217, 238, 250, 269, 330, 339, 355, 401, 426, 459, 494, 516, 626, 810, 824, 848, 870, 911, 934, 953, 974, 976, 990, 1033, 1062, 1127, 1146, 1182, 1203, 1205, 1225, 1267, 1298, 1307, 1354, 1372, 1390, 1400, 1403, 1409, 1423, 1435, 1448, 1474, 1476, 1487, 1495, 1501, 1512, 1518, 1660, 1769, 2990, 3006, 3020, 3023, 3025, 3029, 3045, 3058, 3069, 3097, 3102, 3110, 3112, 3116, 3163, 3504, 3584
Zero-point energy: 153.2 kcal/mol
Entropy at 298.15 K (vibrations below 60 cm^-1 counted as 60): 463.7 J/(mol K)
Rotational constants (GHz): 3.067, 0.547, 0.515

27
CC(=O)C[C@H](N)CC(C)C C8H17NO
H -1.580 -0.552 -0.007
H -0.981 -4.138 -0.725
H 2.335 0.786 -0.033
H 0.316 4.420 -0.978
H 0.403 0.226 1.193
H -1.408 -2.883 -1.891
C -1.260 -3.090 -0.831
N 1.685 0.174 -0.511
C -0.595 -0.714 -0.460
H -0.901 -2.266 1.811
C 0.005 -2.491 1.244
H 0.737 -2.365 -0.764
C 0.652 2.838 0.415
H -2.216 -2.945 -0.324
H -1.185 1.831 0.133
C -0.200 -2.173 -0.233
H 0.822 -1.915 1.679
H 0.808 4.957 0.645
H -0.847 4.368 0.334
O 1.602 2.625 1.140
H 2.025 -0.769 -0.375
H 0.231 -3.548 1.382
H -0.166 1.875 -1.293
C 0.365 0.327 0.101
C 0.208 4.241 0.092
C -0.151 1.721 -0.210
H -0.702 -0.540 -1.534